Distorted molecules, calculated positions (Å) and forces (eV/Å, ±0.009). Atoms in the order of the SMILES, hydrogens last

## CS(=O)(=O)C#CCO

Energy above the relaxed shape: 0.127 eV

atom x y z Fx Fy Fz
C1 0.872 -1.304 1.981 -0.925 -0.759 -1.381
S2 0.129 0.283 1.886 0.665 1.006 -1.280
O3 1.151 1.276 2.074 -0.452 -0.499 -0.018
O4 -1.066 0.322 2.646 -0.351 -0.177 0.380
C5 -0.346 0.365 0.186 1.110 -0.388 3.836
C6 -0.617 0.413 -0.962 -0.910 0.280 -2.817
C7 -0.964 0.567 -2.378 0.338 0.122 -0.092
O8 0.188 0.512 -3.203 -0.274 -0.410 -0.270
H9 1.187 -1.460 2.984 0.302 0.008 0.856
H10 0.074 -2.042 1.721 0.744 0.533 0.176
H11 1.711 -1.360 1.274 -0.338 0.077 0.299
H12 -1.499 1.513 -2.519 -0.030 -0.145 0.096
H13 -1.614 -0.250 -2.693 0.101 0.120 0.008
H14 0.793 1.214 -2.977 0.020 0.233 0.210

## C/C=C/C(=O)OCC(C)C

Energy above the relaxed shape: 2.059 eV

atom x y z Fx Fy Fz
C1 2.811 -3.621 -0.555 -1.160 -1.211 0.675
C2 2.265 -2.371 -0.033 5.470 -3.440 4.660
C3 1.586 -1.555 -0.668 -5.450 4.539 -3.743
C4 1.131 -0.280 -0.032 -1.471 0.875 -1.387
O5 1.430 0.147 1.045 0.424 -0.072 0.402
O6 0.225 0.390 -0.869 0.801 0.689 1.135
C7 -0.274 1.717 -0.327 2.253 -2.573 1.792
C8 -1.448 1.478 0.558 -0.194 -5.782 -2.190
C9 -1.891 2.667 1.050 -2.520 8.842 1.003
C10 -2.634 0.744 -0.254 2.453 -2.838 5.991
H11 2.555 -4.467 0.085 -0.105 0.003 0.016
H12 3.852 -3.651 -0.639 1.737 0.402 0.162
H13 2.453 -3.819 -1.521 -0.714 -0.367 -1.358
H14 2.702 -2.093 0.961 -0.753 -0.014 -0.792
H15 1.068 -1.817 -1.621 0.779 0.427 0.638
H16 0.542 2.195 0.290 -0.678 -0.484 -0.997
H17 -0.547 2.265 -1.161 -0.270 1.058 -1.692
H18 -1.136 0.835 1.398 -0.065 -0.064 -0.445
H19 -1.131 3.266 1.594 -0.090 -0.526 -0.059
H20 -2.176 3.483 0.189 0.522 -1.966 1.520
H21 -2.782 2.735 1.701 0.330 -0.707 -0.294
H22 -2.240 -0.216 -0.639 -0.636 0.310 0.488
H23 -2.912 1.289 -1.005 -1.625 3.333 -4.298
H24 -3.482 0.674 0.506 0.962 -0.436 -1.231